# Tautomers, calculated (gas phase, 298.15 K, machine-learned potential, ±0.7 kcal/mol)

tautomer A,tautomer B,ΔH (A to B) (kcal/mol),ΔG (A to B) (kcal/mol)
O=C(O)C1CN=c2c(ccc3c2=NCC=3)=N1,O=C(O)c1cnc2c3c(ccc2n1)CCN3,-39.7,-39.3
O=C(O)C1C=Nc2c(ccc3c2=NCC=3)N1,O=C(O)c1cnc2c3c(ccc2n1)CCN3,-35.9,-35.4
OC(O)c1cnc2c3c(ccc2n1)=CCN=3,O=C(O)c1cnc2c3c(ccc2n1)CCN3,-33.3,-32.7
O=C(O)C1C=Nc2c3c(ccc2=N1)=CCN3,O=C(O)c1cnc2c3c(ccc2n1)CCN3,-28.6,-27.8